Computed enthalpies of homolysis (isolated molecules, 298.15 K, some bonds left out, ±0.5 kcal/mol):

**CN1CCC(Cl)C1**

bond  radicals formed                         enthalpy of homolysis (kcal/mol)
C-N   methyl radical ([CH3]) + ClC1CC[N]C1    76.9
C-Cl  CN1C[CH]CC1 + chlorine atom ([Cl])      82.9
C-H   [CH2]N1CCC(Cl)C1 + hydrogen atom ([H])  92.9
C-H   CN1[CH]CC(Cl)C1 + hydrogen atom ([H])   91.2
C-H   CN1C[CH]C(Cl)C1 + hydrogen atom ([H])   97.3
C-H   CN1CC[C](Cl)C1 + hydrogen atom ([H])    95.8
C-H   CN1[CH]C(Cl)CC1 + hydrogen atom ([H])   87.6

**C[N+](C)([O-])CCCC(=O)O**

bond  radicals formed                                    enthalpy of homolysis (kcal/mol)
C-C   [CH2][N+](C)(C)[O-] + [CH2]CC(=O)O                 97.3
C-C   [CH2]C[N+](C)(C)[O-] + [CH2]C(=O)O                 92.7
C-C   [CH2]CC[N+](C)(C)[O-] + O=[C]O                     99.7
C-O   C[N+](C)([O-])CCC[C]=O + hydroxyl radical ([OH])   115.8
C-H   [CH2][N+](C)([O-])CCCC(=O)O + hydrogen atom ([H])  104.1
C-H   C[N+](C)([O-])[CH]CCC(=O)O + hydrogen atom ([H])   100.5
C-H   C[N+](C)([O-])C[CH]CC(=O)O + hydrogen atom ([H])   95.8
C-H   C[N+](C)([O-])CC[CH]C(=O)O + hydrogen atom ([H])   98.2
O-H   C[N+](C)([O-])CCCC([O])=O + hydrogen atom ([H])    115.3

**NS(=O)(=O)Cc1ccccc1**

bond  radicals formed                                enthalpy of homolysis (kcal/mol)
N-S   amino radical ([NH2]) + O=[S](=O)Cc1ccccc1     78.0
C-S   N[S](=O)=O + benzyl radical ([CH2]c1ccccc1)    63.5
C-C   [CH2]S(N)(=O)=O + phenyl radical ([c]1ccccc1)  106.0
N-H   [NH]S(=O)(=O)Cc1ccccc1 + hydrogen atom ([H])   106.5
C-H   NS(=O)(=O)[CH]c1ccccc1 + hydrogen atom ([H])   92.4
C-H   NS(=O)(=O)Cc1[c]cccc1 + hydrogen atom ([H])    113.1
C-H   NS(=O)(=O)Cc1c[c]ccc1 + hydrogen atom ([H])    112.9
C-H   NS(=O)(=O)Cc1cc[c]cc1 + hydrogen atom ([H])    113.0

**O=C(O)c1cnc(O)nc1**

bond  radicals formed                             enthalpy of homolysis (kcal/mol)
C-O   O=[C]c1cnc(O)nc1 + hydroxyl radical ([OH])  110.1
C-C   O=[C]O + Oc1nc[c]cn1                        109.3
C-O   O=C(O)c1cn[c]nc1 + hydroxyl radical ([OH])  119.5
O-H   [O]C(=O)c1cnc(O)nc1 + hydrogen atom ([H])   111.1
C-H   O=C(O)c1[c]nc(O)nc1 + hydrogen atom ([H])   108.2
O-H   [O]c1ncc(C(=O)O)cn1 + hydrogen atom ([H])   105.9

**COc1nnncc1C**

bond  radicals formed                        enthalpy of homolysis (kcal/mol)
C-O   methyl radical ([CH3]) + Cc1cnnnc1[O]  79.7
C-O   methoxy radical (C[O]) + Cc1[c]nnnc1   105.5
C-C   COc1[c]cnnn1 + methyl radical ([CH3])  105.6
C-H   COc1nnn[c]c1C + hydrogen atom ([H])    109.0
C-H   [CH2]c1cnnnc1OC + hydrogen atom ([H])  90.0

**C#CCC=CC(=O)OCC1CCC1**

bond  radicals formed                                enthalpy of homolysis (kcal/mol)
C-C   [C]#C + [CH2]C=CC(=O)OCC1CCC1                  108.3
C-C   C#C[CH2] + [CH]=CC(=O)OCC1CCC1                 91.7
C-C   [CH]=CCC#C + O=[C]OCC1CCC1                     106.8
C-O   C#CCC=C[C]=O + [O]CC1CCC1                      99.4
C-O   C#CCC=CC([O])=O + [CH2]C1CCC1                  89.0
C-C   C#CCC=CC(=O)O[CH2] + [CH]1CCC1                 90.1
C-H   [C]#CCC=CC(=O)OCC1CCC1 + hydrogen atom ([H])   133.5
C-H   C#C[CH]C=CC(=O)OCC1CCC1 + hydrogen atom ([H])  77.8
C-H   C#CC[C]=CC(=O)OCC1CCC1 + hydrogen atom ([H])   111.0
C-H   C#CCC=[C]C(=O)OCC1CCC1 + hydrogen atom ([H])   113.5
C-H   C#CCC=CC(=O)O[CH]C1CCC1 + hydrogen atom ([H])  96.1
C-H   C#CCC=CC(=O)OC[C]1CCC1 + hydrogen atom ([H])   99.2
C-H   C#CCC=CC(=O)OCC1[CH]CC1 + hydrogen atom ([H])  100.5
C-H   C#CCC=CC(=O)OCC1C[CH]C1 + hydrogen atom ([H])  99.8

**Nc1ccc(C(N)C(=O)O)cc1**

bond  radicals formed                                 enthalpy of homolysis (kcal/mol)
C-N   amino radical ([NH2]) + NC(C(=O)O)c1cc[c]cc1    104.5
C-C   Nc1cc[c]cc1 + N[CH]C(=O)O                       82.8
C-N   Nc1ccc([CH]C(=O)O)cc1 + amino radical ([NH2])   69.2
C-C   N[CH]c1ccc(N)cc1 + O=[C]O                       73.6
C-O   Nc1ccc(C(N)[C]=O)cc1 + hydroxyl radical ([OH])  108.8
N-H   [NH]c1ccc(C(N)C(=O)O)cc1 + hydrogen atom ([H])  91.0
C-H   Nc1[c]cc(C(N)C(=O)O)cc1 + hydrogen atom ([H])   113.1
C-H   Nc1c[c]c(C(N)C(=O)O)cc1 + hydrogen atom ([H])   113.0
C-H   N[C](C(=O)O)c1ccc(N)cc1 + hydrogen atom ([H])   73.2
N-H   [NH]C(C(=O)O)c1ccc(N)cc1 + hydrogen atom ([H])  100.9
O-H   Nc1ccc(C(N)C([O])=O)cc1 + hydrogen atom ([H])   109.0